Computed bond lengths and angles (gas phase, atoms numbered as in the SMILES, hydrogens last)

CC(=O)N[C@H](CO)[C@H]1[C@@H]2CCNC[C@@H]2[C@H](C)[C@@H]2OCN[C@@H]21:

bond: length (Å)
C1-C2: 1.510
C2=O3: 1.221
C2-N4: 1.358
N4-C5: 1.452
C5-C6: 1.528
C6-O7: 1.414
C5-C8: 1.551
C8-C9: 1.544
C9-C10: 1.548
C10-C11: 1.526
C11-N12: 1.457
N12-C13: 1.465
C13-C14: 1.541
C14-C15: 1.526
C15-C16: 1.524
C15-C17: 1.518
C17-O18: 1.435
O18-C19: 1.426
C19-N20: 1.452
N20-C21: 1.482
C21-C8: 1.538
C14-C9: 1.534
C21-C17: 1.531

angle: value (degrees)
C1-C2-O3: 121.7
C1-C2-N4: 115.5
O3-C2-N4: 122.8
C2-N4-C5: 122.6
N4-C5-C6: 107.7
N4-C5-C8: 113.4
C6-C5-C8: 115.3
C5-C6-O7: 113.3
C5-C8-C9: 111.1
C5-C8-C21: 111.3
C9-C8-C21: 111.1
C8-C9-C10: 114.1
C8-C9-C14: 111.8
C10-C9-C14: 108.6

O=CCNc1cccc(C2CC2)c1:

bond: length (Å)
O1=C2: 1.206
C2-C3: 1.502
C3-N4: 1.429
N4-C5: 1.387
C5:C6: 1.395
C6:C7: 1.393
C7:C8: 1.385
C8:C9: 1.401
C9-C10: 1.483
C10-C11: 1.508
C11-C12: 1.497
C9:C13: 1.388
C13:C5: 1.401
C12-C10: 1.509

angle: value (degrees)
O1-C2-C3: 123.6
C2-C3-N4: 110.7
C3-N4-C5: 120.8
N4-C5-C6: 121.9
N4-C5-C13: 119.1
C6-C5-C13: 118.9
C5-C6-C7: 119.5
C6-C7-C8: 121.3
C7-C8-C9: 119.7
C8-C9-C10: 122.0
C8-C9-C13: 118.9
C10-C9-C13: 119.1
C9-C10-C11: 120.7
C9-C10-C12: 120.3

FC(F)(F)c1ccc(-c2ccccc2)o1:

bond: length (Å)
F1-C2: 1.337
C2-F3: 1.337
C2-F4: 1.334
C2-C5: 1.484
C5:C6: 1.354
C6:C7: 1.427
C7:C8: 1.364
C8-C9: 1.456
C9:C10: 1.397
C10:C11: 1.389
C11:C12: 1.390
C12:C13: 1.392
C13:C14: 1.387
C8:O15: 1.364
O15:C5: 1.354
C14:C9: 1.398

angle: value (degrees)
F1-C2-F3: 106.7
F1-C2-F4: 107.9
F1-C2-C5: 112.2
F3-C2-F4: 107.9
F3-C2-C5: 112.1
F4-C2-C5: 109.8
C2-C5-C6: 132.2
C2-C5-O15: 116.5
C6-C5-O15: 111.4
C5-C6-C7: 105.5
C6-C7-C8: 106.7
C7-C8-C9: 133.4
C7-C8-O15: 109.7
C9-C8-O15: 116.9

NC(=O)c1cccc(CCBr)c1:

bond: length (Å)
N1-C2: 1.366
C2=O3: 1.216
C2-C4: 1.496
C4:C5: 1.393
C5:C6: 1.388
C6:C7: 1.391
C7:C8: 1.394
C8-C9: 1.503
C9-C10: 1.519
C10-Br11: 1.949
C8:C12: 1.393
C12:C4: 1.393

angle: value (degrees)
N1-C2-O3: 122.2
N1-C2-C4: 115.7
O3-C2-C4: 122.0
C2-C4-C5: 117.8
C2-C4-C12: 122.4
C5-C4-C12: 119.8
C4-C5-C6: 119.8
C5-C6-C7: 120.1
C6-C7-C8: 120.8
C7-C8-C9: 120.5
C7-C8-C12: 118.7
C9-C8-C12: 120.7
C8-C9-C10: 113.2
C9-C10-Br11: 112.1

C#Cc1cc([C@H](C#C)[C@@]2(CO)CC[C@](Cl)(/C=N/O)CC2)[nH]c1N:

bond: length (Å)
C1#C2: 1.210
C2-C3: 1.416
C3:C4: 1.433
C4:C5: 1.368
C5-C6: 1.498
C6-C7: 1.470
C7#C8: 1.207
C6-C9: 1.565
C9-C10: 1.531
C10-O11: 1.423
C9-C12: 1.535
C12-C13: 1.526
C13-C14: 1.526
C14-Cl15: 1.815
C14-C16: 1.498
C16=N17: 1.271
N17-O18: 1.398
C14-C19: 1.523
C19-C20: 1.529
C5:N21: 1.381
N21:C22: 1.358
C22-N23: 1.393
C22:C3: 1.383
C20-C9: 1.535

angle: value (degrees)
C1-C2-C3: 178.3
C2-C3-C4: 128.9
C2-C3-C22: 124.5
C4-C3-C22: 106.7
C3-C4-C5: 107.5
C4-C5-C6: 130.0
C4-C5-N21: 107.7
C6-C5-N21: 122.2
C5-C6-C7: 111.2
C5-C6-C9: 114.1
C7-C6-C9: 112.5
C6-C7-C8: 179.2
C6-C9-C10: 111.5
C6-C9-C12: 111.0

C#Cc1cc([C@H](C#C)[C@@]2(CO)CC[C@](Cl)(/C=N\O)CC2)[nH]c1N:

bond: length (Å)
C1#C2: 1.210
C2-C3: 1.417
C3:C4: 1.434
C4:C5: 1.368
C5-C6: 1.501
C6-C7: 1.467
C7#C8: 1.206
C6-C9: 1.565
C9-C10: 1.525
C10-O11: 1.425
C9-C12: 1.532
C12-C13: 1.526
C13-C14: 1.530
C14-Cl15: 1.818
C14-C16: 1.511
C16=N17: 1.276
N17-O18: 1.405
C14-C19: 1.530
C19-C20: 1.523
C5:N21: 1.382
N21:C22: 1.360
C22-N23: 1.397
C22:C3: 1.381
C20-C9: 1.534

angle: value (degrees)
C1-C2-C3: 178.3
C2-C3-C4: 128.8
C2-C3-C22: 124.4
C4-C3-C22: 106.9
C3-C4-C5: 107.6
C4-C5-C6: 130.8
C4-C5-N21: 107.4
C6-C5-N21: 121.7
C5-C6-C7: 109.7
C5-C6-C9: 114.0
C7-C6-C9: 111.2
C6-C7-C8: 177.2
C6-C9-C10: 108.3
C6-C9-C12: 110.7